# Reaction enthalpies from bond strengths (computed, isolated molecules, 298.15 K, bond dissociation enthalpies in kJ/mol, ±2 kJ/mol)

CN(C)c1csc(Cl)n1 + hydrogen fluoride (F) -> CN(C)c1csc(F)n1 + hydrogen chloride (Cl); broken C-Cl in CN(C)c1csc(Cl)n1 390, F-H in hydrogen fluoride (F) 570; formed C-F in CN(C)c1csc(F)n1 516, Cl-H in hydrogen chloride (Cl) 431; ΔH 960 - 947 = 13 kJ/mol

CN(C)c1nc(Cc2ccccc2)cs1 + hydrogen chloride (Cl) -> CN(CCl)c1nc(Cc2ccccc2)cs1 + hydrogen ([H][H]); broken C-H in CN(C)c1nc(Cc2ccccc2)cs1 382, Cl-H in hydrogen chloride (Cl) 431; formed C-Cl in CN(CCl)c1nc(Cc2ccccc2)cs1 323, H-H in hydrogen ([H][H]) 435; ΔH 813 - 758 = 55 kJ/mol